# Bond dissociation enthalpy by substituent, computed (gas phase, 298.15 K, from a machine-learned potential, ±0.02 eV)

| substituent | molecule | product | bond dissociation enthalpy (eV) |
| --- | --- | --- | --- |
| trimethylsilyl | C#CCC(C[Si](C)(C)C)N=O | C#CC[C](C[Si](C)(C)C)N=O + [H] | 2.907 |
| cyclobutyl | C#CCC(CC1CCC1)N=O | C#CC[C](CC1CCC1)N=O + [H] | 2.969 |
| ethyl | C#CCC(CCC)N=O | C#CC[C](CCC)N=O + [H] | 2.969 |
| difluoromethyl | C#CCC(CC(F)F)N=O | C#CC[C](CC(F)F)N=O + [H] | 2.977 |
| H | C#CCC(C)N=O | C#CC[C](C)N=O + [H] | 2.978 |
| 2-thienyl | C#CCC(Cc1cccs1)N=O | C#CC[C](Cc1cccs1)N=O + [H] | 2.995 |